Reaction thermochemistry, computed (isolated molecules, 298.15 K, ±0.03 eV)

reaction	reaction enthalpy (eV)
CC(=O)C=CCCl + hydrogen bromide (Br) -> CC(=O)CC(Br)CCl	-0.735
CC(=O)C=CCCl + chlorine (ClCl) -> CC(=O)C=CC(Cl)Cl + hydrogen chloride (Cl)	-1.131
CC(=O)C=CCCl + methane (C) -> CC=CCCl + acetaldehyde (CC=O)	0.395
CC(=O)C=CCCl + hydrogen chloride (Cl) -> CC(=O)CC(Cl)CCl	-0.643
CC(=O)C=CCCl + water (O) -> CC(=O)C(O)CCCl	-0.535
CC(=O)C=CCCl + hydrogen cyanide (C#N) -> CC(O)(C#N)C=CCCl	-0.380
CC(=O)C=CCCl + hydrogen chloride (Cl) -> CC(=O)C(Cl)CCCl	-0.583
CC(=O)C=CCCl + methanol (CO) -> COC(C)(O)C=CCCl	-0.323
COC1SCCC1N + chlorine (ClCl) -> COC1SC(Cl)CC1N + hydrogen chloride (Cl)	-1.252
COC1SCCC1N + chlorine (ClCl) -> COC1SCCC1(N)Cl + hydrogen chloride (Cl)	-1.381
COC1SCCC1N + hydrogen peroxide (OO) -> COC1C(N)CCS1=O + water (O)	-2.077
OCCCc1cccc(O)c1 + chlorine (ClCl) -> OCCCc1cccc(O)c1Cl + hydrogen chloride (Cl)	-1.324
OCCCc1cccc(O)c1 + chlorine (ClCl) -> OCCCc1ccc(Cl)c(O)c1 + hydrogen chloride (Cl)	-1.335
OCCCc1cccc(O)c1 + chlorine (ClCl) -> OCC(Cl)Cc1cccc(O)c1 + hydrogen chloride (Cl)	-1.423
OCCCc1cccc(O)c1 + nitric acid (O[N+](=O)[O-]) -> O=[N+]([O-])c1c(O)cccc1CCCO + water (O)	-1.288
OCCCc1cccc(O)c1 -> O=CCCc1cccc(O)c1 + hydrogen ([H][H])	0.728
OCCCc1cccc(O)c1 + nitric acid (O[N+](=O)[O-]) -> O=[N+]([O-])c1ccc(O)cc1CCCO + water (O)	-1.267
OCCCc1cccc(O)c1 + chlorine (ClCl) -> OCCC(Cl)c1cccc(O)c1 + hydrogen chloride (Cl)	-1.305
OCCCc1cccc(O)c1 -> C=CCc1cccc(O)c1 + water (O)	0.397